## Bond lengths and angles (calculated, isolated molecules, atoms numbered as in the SMILES, hydrogens last)

### C#CC[C@@](C)(CN)n1nc(N)c([Si](C)(C)C)n1

{"bond": "C1#C2", "length_angstrom": 1.206}
{"bond": "C2-C3", "length_angstrom": 1.460}
{"bond": "C3-C4", "length_angstrom": 1.537}
{"bond": "C4-C5", "length_angstrom": 1.523}
{"bond": "C4-C6", "length_angstrom": 1.528}
{"bond": "C6-N7", "length_angstrom": 1.456}
{"bond": "C4-N8", "length_angstrom": 1.471}
{"bond": "N8:N9", "length_angstrom": 1.335}
{"bond": "N9:C10", "length_angstrom": 1.330}
{"bond": "C10-N11", "length_angstrom": 1.390}
{"bond": "C10:C12", "length_angstrom": 1.411}
{"bond": "C12-Si13", "length_angstrom": 1.863}
{"bond": "Si13-C14", "length_angstrom": 1.871}
{"bond": "Si13-C15", "length_angstrom": 1.863}
{"bond": "Si13-C16", "length_angstrom": 1.865}
{"bond": "C12:N17", "length_angstrom": 1.350}
{"bond": "N17:N8", "length_angstrom": 1.316}

{"angle": "C1-C2-C3", "value_degrees": 179.4}
{"angle": "C2-C3-C4", "value_degrees": 112.2}
{"angle": "C3-C4-C5", "value_degrees": 111.7}
{"angle": "C3-C4-C6", "value_degrees": 111.1}
{"angle": "C3-C4-N8", "value_degrees": 106.9}
{"angle": "C5-C4-C6", "value_degrees": 110.0}
{"angle": "C5-C4-N8", "value_degrees": 108.3}
{"angle": "C6-C4-N8", "value_degrees": 108.7}
{"angle": "C4-C6-N7", "value_degrees": 112.0}
{"angle": "C4-N8-N9", "value_degrees": 121.1}
{"angle": "C4-N8-N17", "value_degrees": 123.3}
{"angle": "N9-N8-N17", "value_degrees": 115.1}
{"angle": "N8-N9-C10", "value_degrees": 103.6}
{"angle": "N9-C10-N11", "value_degrees": 121.2}

### C#CC[C@@](C)(COC)[C@@H]1CC[C@@]1(O)[C@@H](CO)N(C)c1ccccc1

{"bond": "C1#C2", "length_angstrom": 1.206}
{"bond": "C2-C3", "length_angstrom": 1.463}
{"bond": "C3-C4", "length_angstrom": 1.545}
{"bond": "C4-C5", "length_angstrom": 1.528}
{"bond": "C4-C6", "length_angstrom": 1.527}
{"bond": "C6-O7", "length_angstrom": 1.413}
{"bond": "O7-C8", "length_angstrom": 1.408}
{"bond": "C4-C9", "length_angstrom": 1.539}
{"bond": "C9-C10", "length_angstrom": 1.552}
{"bond": "C10-C11", "length_angstrom": 1.541}
{"bond": "C11-C12", "length_angstrom": 1.535}
{"bond": "C12-O13", "length_angstrom": 1.412}
{"bond": "C12-C14", "length_angstrom": 1.551}
{"bond": "C14-C15", "length_angstrom": 1.531}
{"bond": "C15-O16", "length_angstrom": 1.424}
{"bond": "C14-N17", "length_angstrom": 1.458}
{"bond": "N17-C18", "length_angstrom": 1.450}
{"bond": "N17-C19", "length_angstrom": 1.396}
{"bond": "C19:C20", "length_angstrom": 1.403}
{"bond": "C20:C21", "length_angstrom": 1.391}
{"bond": "C21:C22", "length_angstrom": 1.387}
{"bond": "C22:C23", "length_angstrom": 1.392}
{"bond": "C23:C24", "length_angstrom": 1.386}
{"bond": "C12-C9", "length_angstrom": 1.577}
{"bond": "C24:C19", "length_angstrom": 1.406}

{"angle": "C1-C2-C3", "value_degrees": 179.5}
{"angle": "C2-C3-C4", "value_degrees": 113.5}
{"angle": "C3-C4-C5", "value_degrees": 109.8}
{"angle": "C3-C4-C6", "value_degrees": 108.3}
{"angle": "C3-C4-C9", "value_degrees": 109.4}
{"angle": "C5-C4-C6", "value_degrees": 107.5}
{"angle": "C5-C4-C9", "value_degrees": 114.0}
{"angle": "C6-C4-C9", "value_degrees": 107.6}
{"angle": "C4-C6-O7", "value_degrees": 109.9}
{"angle": "C6-O7-C8", "value_degrees": 111.3}
{"angle": "C4-C9-C10", "value_degrees": 114.6}
{"angle": "C4-C9-C12", "value_degrees": 120.5}
{"angle": "C10-C9-C12", "value_degrees": 87.0}
{"angle": "C9-C10-C11", "value_degrees": 89.6}

### C#CC[C@@](C)(COC)[C@@H]1CC[C@@]1(O)[C@H](CO)N(C)c1ccccc1

{"bond": "C1#C2", "length_angstrom": 1.206}
{"bond": "C2-C3", "length_angstrom": 1.461}
{"bond": "C3-C4", "length_angstrom": 1.546}
{"bond": "C4-C5", "length_angstrom": 1.529}
{"bond": "C4-C6", "length_angstrom": 1.526}
{"bond": "C6-O7", "length_angstrom": 1.419}
{"bond": "O7-C8", "length_angstrom": 1.417}
{"bond": "C4-C9", "length_angstrom": 1.536}
{"bond": "C9-C10", "length_angstrom": 1.545}
{"bond": "C10-C11", "length_angstrom": 1.545}
{"bond": "C11-C12", "length_angstrom": 1.543}
{"bond": "C12-O13", "length_angstrom": 1.414}
{"bond": "C12-C14", "length_angstrom": 1.535}
{"bond": "C14-C15", "length_angstrom": 1.524}
{"bond": "C15-O16", "length_angstrom": 1.413}
{"bond": "C14-N17", "length_angstrom": 1.469}
{"bond": "N17-C18", "length_angstrom": 1.453}
{"bond": "N17-C19", "length_angstrom": 1.409}
{"bond": "C19:C20", "length_angstrom": 1.404}
{"bond": "C20:C21", "length_angstrom": 1.386}
{"bond": "C21:C22", "length_angstrom": 1.393}
{"bond": "C22:C23", "length_angstrom": 1.388}
{"bond": "C23:C24", "length_angstrom": 1.392}
{"bond": "C12-C9", "length_angstrom": 1.564}
{"bond": "C24:C19", "length_angstrom": 1.399}

{"angle": "C1-C2-C3", "value_degrees": 179.3}
{"angle": "C2-C3-C4", "value_degrees": 113.6}
{"angle": "C3-C4-C5", "value_degrees": 109.1}
{"angle": "C3-C4-C6", "value_degrees": 105.4}
{"angle": "C3-C4-C9", "value_degrees": 107.6}
{"angle": "C5-C4-C6", "value_degrees": 109.2}
{"angle": "C5-C4-C9", "value_degrees": 110.4}
{"angle": "C6-C4-C9", "value_degrees": 114.9}
{"angle": "C4-C6-O7", "value_degrees": 110.2}
{"angle": "C6-O7-C8", "value_degrees": 112.2}
{"angle": "C4-C9-C10", "value_degrees": 122.4}
{"angle": "C4-C9-C12", "value_degrees": 125.8}
{"angle": "C10-C9-C12", "value_degrees": 87.3}
{"angle": "C9-C10-C11", "value_degrees": 87.4}